Isomers, computed (isolated molecules, 298.15 K)

C9H10N2O2 (±0.01 eV):

isomer                          relative enthalpy (eV)
N#CC[C@@H](O)[C@@H](O)c1ccncc1  0.000
N#CC[C@@H](O)[C@H](O)c1ccncc1   0.004

C7H12N2O3 (±0.01 eV):

isomer                              relative enthalpy (eV)
CN(C)[C@@H]1C[C@@H](C(N)=O)C(=O)O1  0.000
CN(C)[C@@H]1C[C@H](C(N)=O)C(=O)O1   0.020

C11H16N2 (±0.02 eV):

isomer                       relative enthalpy (eV)
C/C(=C/N(C)C)c1ccc(N)cc1     0.442
C/C=C/N(C)Cc1ccc(N)cc1       0.388
CN(/C=C/CN)Cc1ccccc1         0.691
C=C[C@@H](N/C=C\CC#N)C1CCC1  1.961
CC(C)/C=N/Cc1ccc(N)cc1       0.000
Cc1ccc(/C=C/N(C)CN)cc1       0.303
CN(C)/C=C/Cc1ccc(N)cc1       0.461
CCN(C)/C=C/c1ccc(N)cc1       0.273

C7H13NO3 (±0.009 eV):

isomer               relative enthalpy (eV)
C/N=C(\CCC(=O)O)COC  0.056
C/N=C(/CCC(=O)O)COC  0.000

C5H4N4O3 (±0.01 eV):

isomer                  relative enthalpy (eV)
O=C(O)c1ncc(/C=N\O)nn1  0.099
O=C(O)c1ncc(/C=N/O)nn1  0.000

C7H8F3NO3 (±0.01 eV):

isomer                       relative enthalpy (eV)
CC(=O)N/C=C\C(=O)COC(F)(F)F  0.000
CC(=O)N/C=C/C(=O)COC(F)(F)F  0.248

C16H30O3 (±0.013 eV):

isomer                                         relative enthalpy (eV)
CCOCCO[C@@H]1CC[C@@H]2[C@@H](CCO)CCC[C@@H]2C1  0.322
CCOCCO[C@@H]1CC[C@@H]2[C@H](CCO)CCC[C@@H]2C1   0.140
CCOCCO[C@@H]1CC[C@H]2[C@@H](CCO)CCC[C@@H]2C1   0.016
CCOCCO[C@@H]1CC[C@@H]2[C@@H](CCO)CCC[C@H]2C1   0.000

C13H14BrNO2 (±0.012 eV):

isomer                                           relative enthalpy (eV)
C=C[C@@H](Br)C[C@H](C=C)c1ccc([N+](=O)[O-])cc1   0.015
C=C[C@@H](Br)C[C@@H](C=C)c1ccc([N+](=O)[O-])cc1  0.000